Calculated conformers (isolated molecules, atoms numbered as in the SMILES, hydrogens last, from a machine-learned potential, ±0.004 eV)

C1CNCC[C@H]2CSC[C@@H]2C1:

| conformer | shape | energy above the lowest (eV) |
| --- | --- | --- |
| 1 | differs in other angles | 0.000 |
| 2 | differs in other angles | 0.027 |
| 3 | differs in other angles | 0.052 |
| 4 | differs in other angles | 0.112 |
| 5 | differs in other angles | 0.171 |

C1CNCC[C@H]2CSCC[C@H]2C1:

| conformer | shape | energy above the lowest (eV) |
| --- | --- | --- |
| 1 | C5 on C6 equatorial; C12 on C11 axial | 0.000 |
| 2 | differs in other angles | 0.231 |
| 3 | differs in other angles | 0.307 |
| 4 | differs in other angles | 0.321 |

C1CNCC[C@H]2CSCC[C@@H]2C1:

| conformer | shape | energy above the lowest (eV) |
| --- | --- | --- |
| 1 | C5 on C6 equatorial; C12 on C11 equatorial | 0.000 |
| 2 | differs in other angles | 0.078 |
| 3 | differs in other angles | 0.137 |
| 4 | differs in other angles | 0.148 |
| 5 | differs in other angles | 0.183 |

C1CNCC[C@H]2NC[C@@H]3OCC[C@]23C1:

| conformer | shape | energy above the lowest (eV) |
| --- | --- | --- |
| 1 | differs in other angles | 0.000 |
| 2 | differs in other angles | 0.045 |
| 3 | differs in other angles | 0.101 |
| 4 | differs in other angles | 0.118 |
| 5 | differs in other angles | 0.157 |

C1CNCC[C@H]2NC[C@@H]3OCC[C@@]23C1:

| conformer | shape | energy above the lowest (eV) |
| --- | --- | --- |
| 1 | differs in other angles | 0.000 |
| 2 | differs in other angles | 0.079 |
| 3 | differs in other angles | 0.180 |
| 4 | differs in other angles | 0.191 |

C1CNCC[C@H]2NCC[C@H]2C1:

| conformer | shape | energy above the lowest (eV) |
| --- | --- | --- |
| 1 | differs in other angles | 0.000 |
| 2 | differs in other angles | 0.123 |
| 3 | differs in other angles | 0.136 |
| 4 | differs in other angles | 0.218 |